Calculated enthalpies of isomers (gas phase, 298.15 K, ±1 kJ/mol)

C20H31N:

| isomer | relative enthalpy (kJ/mol) |
| --- | --- |
| C[C@@H](CCc1ccccc1N)[C@@H]1CC[C@H]2CCCC[C@@H]2C1 | 0 |
| C[C@@H](CCc1ccccc1N)[C@@H]1CC[C@H]2CCCC[C@H]2C1 | 10 |
| C[C@@H](CCc1ccccc1N)[C@@H]1CC[C@@H]2CCCC[C@@H]2C1 | 17 |
| C[C@@H](CCc1ccccc1N)[C@@H]1CC[C@@H]2CCCC[C@H]2C1 | 23 |

C3H6OSi:

| isomer | relative enthalpy (kJ/mol) |
| --- | --- |
| C#CCO[SiH3] | 0 |
| O=C1C[C@@H]1[SiH3] | 45 |
| C#C[SiH2]CO | 46 |

C18H14N2S:

| isomer | relative enthalpy (kJ/mol) |
| --- | --- |
| C(=C\c1cc2ccccc2c2c1CCS2)/c1ccnnc1 | 0 |
| C(=C/c1cc2ccccc2c2c1CCS2)/c1ccnnc1 | 6 |

C5H3N3O:

| isomer | relative enthalpy (kJ/mol) |
| --- | --- |
| N#C[C@@H]1NC(=O)[C@H]1C#N | 0 |
| N#C[C@@H]1C(=O)N[C@@H]1C#N | 5 |

C8H11FO3:

| isomer | relative enthalpy (kJ/mol) |
| --- | --- |
| C=C[C@@H](O/C=C/CF)C(=O)OC | 0 |
| C=C[C@@H](O/C=C\CF)C(=O)OC | 9 |

C10H12O2Si:

| isomer | relative enthalpy (kJ/mol) |
| --- | --- |
| O=C1OC[C@@H]([SiH3])[C@@H]1c1ccccc1 | 0 |
| O=C1OC[C@@H]([SiH3])[C@H]1c1ccccc1 | 3 |

C9H15NO3:

| isomer | relative enthalpy (kJ/mol) |
| --- | --- |
| CC(=O)C[C@H]1CC[C@H]([N+](=O)[O-])CC1 | 0 |
| CC(=O)C[C@H]1CC[C@@H]([N+](=O)[O-])CC1 | 1 |

C10H8O2S:

| isomer | relative enthalpy (kJ/mol) |
| --- | --- |
| C#C[C@@H]1C(=O)OC[C@H]1c1cccs1 | 0 |
| C#C[C@@H]1C(=O)OC[C@@H]1c1cccs1 | 6 |